Computed heats of reaction (gas phase, 298.15 K, machine-learned potential, ±3 kJ/mol):

reaction	type	reaction enthalpy (kJ/mol)	ΔG (kJ/mol)	log10 K
CC(=O)NC1C=C(Br)C1 + methane, C = ethane, CC + O=CNC1C=C(Br)C1	exchange of groups with methane	37.5	36.9	-6.5
CC(=O)NC1C=C(Br)C1 + hydrogen bromide, Br = CC(=O)NC1CC(Br)(Br)C1	addition of hydrogen bromide to the C=C bond	-75.3	-26.1	4.6
CC(=O)NC1C=C(Br)C1 + hydrogen chloride, Cl = CC(=O)NC1C=C(Cl)C1 + hydrogen bromide, Br	exchange of bromine for chlorine	4.0	3.8	-0.7
CC(=O)NC1C=C(Br)C1 + chlorine, ClCl = CC(=O)NC1(Cl)C=C(Br)C1 + hydrogen chloride, Cl	chlorination of a saturated carbon	-126.0	-121.8	21.3
CC(=O)NC1C=CC1 + water, O = CC(=O)NC1CCC1O	addition of water to the C=C bond	-83.0	-32.4	5.7
CC(=O)NC1C=CC1 + hydrogen bromide, Br = CC(=O)NC1CC(Br)C1	addition of hydrogen bromide to the C=C bond	-93.6	-47.9	8.4
CC(=O)NC1C=CC1 + chlorine, ClCl = O=C(CCl)NC1C=CC1 + hydrogen chloride, Cl	chlorination of a saturated carbon	-113.8	-109.6	19.2
CC(=O)NC1C=CC1 + methane, C = ethane, CC + O=CNC1C=CC1	exchange of groups with methane	36.6	36.0	-6.3
CC(=O)OC1=CC(C#N)C1 + water, O = CC(=O)OC1CC(C#N)C1O	addition of water to the C=C bond	-74.9	-25.4	4.5
CC(=O)OC1=CC(C#N)C1 + hydrogen bromide, Br = CC(=O)OC1(Br)CC(C#N)C1	addition of hydrogen bromide to the C=C bond	-84.7	-37.1	6.5
CC(=O)OC1=CC(C#N)C1 + methane, C = ethane, CC + N#CC1C=C(OC=O)C1	exchange of groups with methane	44.7	43.4	-7.6
CC(=O)OC1=CC(C#N)C1 + water, O = CC(=O)OC1=CC(C(N)=O)C1	addition of water to the C≡N bond	-76.6	-30.6	5.4
CC(=O)OC1=CC([SiH3])C1 + bromine, BrBr = CC(=O)OC1(Br)CC([SiH3])C1Br	addition of bromine to the C=C bond	-128.6	-76.4	13.4
CC(=O)OC1=CC([SiH3])C1 + hydrogen, [H][H] = CC(=O)OC1CC([SiH3])C1	hydrogenation of the C=C bond	-135.0	-98.6	17.3
CC(=O)OC1=CC([SiH3])C1 + water, O = CC(=O)OC1CC([SiH3])C1O	addition of water to the C=C bond	-73.8	-24.8	4.4
CC(=O)OC1=CC([SiH3])C1 + hydrogen bromide, Br = CC(=O)OC1CC([SiH3])C1Br	addition of hydrogen bromide to the C=C bond	-88.2	-43.6	7.6
CC(=O)OC1=CC(c2ccc(C)cc2)C1 + bromine, BrBr = CC(=O)OC1(Br)CC(c2ccc(C)cc2)C1Br	addition of bromine to the C=C bond	-130.6	-80.3	14.1
CC(=O)OC1=CC(c2ccc(C)cc2)C1 + chlorine, ClCl = CC(=O)OC1=CC(c2ccc(C)cc2Cl)C1 + hydrogen chloride, Cl	chlorination of the aromatic ring	-127.3	-123.8	21.7
CC(=O)OC1=CC(c2ccc(C)cc2)C1 + chlorine, ClCl = CC(=O)OC1=CC(c2ccc(C)cc2)C1Cl + hydrogen chloride, Cl	chlorination of a saturated carbon	-127.1	-125.3	21.9
CC(=O)OC1=CC(c2ccc(C)cc2)C1 + chlorine, ClCl = CC(=O)OC1=CC(c2ccc(C)c(Cl)c2)C1 + hydrogen chloride, Cl	chlorination of the aromatic ring	-128.0	-122.2	21.4
CC(=O)OC1=CC(c2ccc(Cl)cc2)C1 + chlorine, ClCl = CC(=O)OC1=CC(Cl)(c2ccc(Cl)cc2)C1 + hydrogen chloride, Cl	chlorination of a saturated carbon	-127.1	-123.9	21.7
CC(=O)OC1=CC(c2ccc(Cl)cc2)C1 + water, O = CC(=O)OC1CC(c2ccc(Cl)cc2)C1O	addition of water to the C=C bond	-76.4	-27.1	4.7
CC(=O)OC1=CC(c2ccc(Cl)cc2)C1 + chlorine, ClCl = O=C(CCl)OC1=CC(c2ccc(Cl)cc2)C1 + hydrogen chloride, Cl	chlorination of a saturated carbon	-93.9	-89.9	15.8
CC(=O)OC1=CC(c2ccc(Cl)cc2)C1 + methane, C = ethane, CC + O=COC1=CC(c2ccc(Cl)cc2)C1	exchange of groups with methane	43.3	41.2	-7.2